Reaction energies (calculated, isolated molecules, 298.15 K, machine-learned potential, ±0.7 kcal/mol)

reaction: type; reaction enthalpy (kcal/mol); Gibbs energy of reaction (kcal/mol); log10 K
CC(=O)Nc1ncccc1C + ClCl (chlorine) -> CC(=O)Nc1ncc(Cl)cc1C + Cl (hydrogen chloride): chlorination of the aromatic ring; -28.3; -27.8; 20.4
c1cnc2onnc2c1 + ClCl (chlorine) -> Clc1ccc2nnoc2n1 + Cl (hydrogen chloride): chlorination of the aromatic ring; -29.4; -28.9; 21.2
C[Si](C)(C)OC=Cc1ccc(C(F)(F)F)cc1 + O[N+](=O)[O-] (nitric acid) -> C[Si](C)(C)OC=Cc1ccc(C(F)(F)F)cc1[N+](=O)[O-] + O (water): nitration of the aromatic ring with nitric acid; -25.4; -23.7; 17.4
Cc1ccc(C=CC=O)cc1 + Br (hydrogen bromide) -> Cc1ccc(C(Br)CC=O)cc1: addition of hydrogen bromide to the C=C bond; -9.8; 1.1; -0.8
CSC(Br)CCOc1ccccc1 + OO (hydrogen peroxide) -> CS(=O)C(Br)CCOc1ccccc1 + O (water): oxidation of the sulfur atom with hydrogen peroxide; -49.2; -47.5; 34.8
O=C1NC(=O)C(CCl)C1Br -> O=C1C=C(CCl)C(=O)N1 + Br (hydrogen bromide): loss of hydrogen bromide; 12.7; 1.3; -0.9
CC(C)(C)CC(=O)c1cccc(CO)c1 + ClCl (chlorine) -> CC(C)(C)C(Cl)C(=O)c1cccc(CO)c1 + Cl (hydrogen chloride): chlorination of a saturated carbon; -26.8; -26.0; 19.0
CC(=O)CS(=O)(=O)NCS + CN (methylamine) -> CN=C(C)CS(=O)(=O)NCS + O (water): imine formation with methylamine; -3.1; -1.7; 1.2